Isomers (computed, gas phase, 298.15 K):

C14H26N6 (±1.3 kJ/mol):

isomer	ΔH relative to the lowest isomer listed (kJ/mol)
NC[C@H]1CC[C@]2(CN)CC[C@@H](Cc3cnn[nH]3)N[C@H]2C1	0
NC[C@H]1CC[C@]2(CN)CC[C@H](Cc3cnn[nH]3)N[C@@H]2C1	7
NC[C@H]1CC[C@@]2(CN)CC[C@H](Cc3cnn[nH]3)N[C@H]2C1	10
NC[C@H]1CC[C@]2(CN)CC[C@H](Cc3cnn[nH]3)N[C@H]2C1	18

C5H12N2O (±0.8 kJ/mol):

isomer	ΔH relative to the lowest isomer listed (kJ/mol)
NC/C=C/OCCN	0
NC/C=C\OCCN	7

C10H15ClO (±0.9 kJ/mol):

isomer	ΔH relative to the lowest isomer listed (kJ/mol)
C=C[C@H](CCl)C[C@@H](C=C)C(C)=O	0
C=C[C@H](CCl)C[C@H](C=C)C(C)=O	2

C13H17N5O3 (±1.3 kJ/mol):

isomer	ΔH relative to the lowest isomer listed (kJ/mol)
Oc1nncn1/C(=C\[C@H]1CCCOCC1)Oc1ncc[nH]1	0
Oc1nncn1/C(=C/[C@H]1CCCOCC1)Oc1ncc[nH]1	14

C12H11F3O2 (±1.1 kJ/mol):

isomer	ΔH relative to the lowest isomer listed (kJ/mol)
O=C1[C@H](Oc2ccccc2)CC[C@H]1C(F)(F)F	0
O=C1[C@H](Oc2ccccc2)CC[C@@H]1C(F)(F)F	1

C10H18O (±2 kJ/mol):

isomer	ΔH relative to the lowest isomer listed (kJ/mol)
CC(C)[C@H]1CCCC[C@@H]1C=O	0
CO[C@H]1CC[C@@H]2CCC[C@H]2C1	27
CC(=O)C/C=C/CC(C)(C)C	38
C=C[C@H](O)C1CCCCCC1	75
C=CCOC/C=C/C(C)(C)C	159
OCC[C@H]1CC[C@@H]1C1CCC1	169

C10H16OSSi (±2 kJ/mol):

isomer	ΔH relative to the lowest isomer listed (kJ/mol)
C[Si](C)(C)CC(=O)Cc1cccs1	0
C[Si](C)(C)C[C@H](C=O)c1cccs1	34
C[S@](=O)c1ccc([Si](C)(C)C)cc1	64
C[Si](C)(C)[C@H](O)/C=C/c1cccs1	76

C9H9FN6O3S (±4 kJ/mol):

isomer	ΔH relative to the lowest isomer listed (kJ/mol)
O=C(Nc1cc(F)cc(O)n1)Nc1[nH]nc(NO)c1S	0
COC(=O)NN(C(=O)N[C@H]1C[C@@]1(F)C#N)c1cnns1	170